Computed isomers (gas phase, 298.15 K)

C10H12O (±0.009 eV):

isomer: relative enthalpy (eV)
CC#C/C=C/C=C\C=C/OC: 0.115
CC#C/C=C/C=C/C=C\OC: 0.058
CC#C/C=C/C=C\C=C\OC: 0.049
CC#C/C=C/C=C/C=C/OC: 0.000

C10H13NO2 (±0.02 eV):

O=N[C@@H](CC1CCC1)c1ccco1: 4.556
CC(=O)Cc1cc(C2CCC2)no1: 2.932
C=C[C@@H](CC#N)OC(=O)CC1CC1: 2.281
C=CC[C@@](O)(OC)c1ccncc1: 1.818
CC(=O)C/C=C/C=C/C=C/C(N)=O: 1.578
N#CC[C@@H]1COC(=O)[C@H]1C1CCC1: 1.545
CC(=O)Cc1ccc(CC(C)=O)[nH]1: 0.872
CC(=O)Nc1ccccc1CCO: 0.425
COC(=O)CCc1ccccc1N: 0.423
CC(C)(C)c1cccnc1C(=O)O: 0.351
Cc1ccc(C[C@@H](O)C(N)=O)cc1: 0.051
CC(C)(C)c1ccnc(C(=O)O)c1: 0.000

C7H11F2OP (±0.02 eV):

CP(C)/C=C/[C@@H](C=O)C(F)F: 0.313
CP(C)CC(=O)/C=C/C(F)F: 0.000

C5H7ClO2 (±0.008 eV):

O=C(O)C/C=C\CCl: 0.077
O=C(O)C/C=C/CCl: 0.000

C9H20N2 (±0.009 eV):

C/N=C(/CC(C)(C)C)N(C)C: 0.188
C/N=C(\CC(C)(C)C)N(C)C: 0.000

C15H20OS (±0.012 eV):

CSc1ccccc1CO[C@@H]1CC[C@@H]2CC[C@H]21: 0.885
CSc1ccccc1CO[C@@H]1CC[C@@H]2CC[C@@H]21: 0.030
CSc1ccccc1CO[C@@H]1CC[C@H]2CC[C@H]21: 0.000

C11H8ClNO2 (±0.03 eV):

N#CCC(=O)C(=O)Cc1ccc(Cl)cc1: 0.051
N#Cc1ccc(CC(=O)C(=O)CCl)cc1: 0.033
N#C/C(O)=C/C(=O)Cc1ccc(Cl)cc1: 0.000

C14H28N2O4SSi (±0.014 eV):

COC(=O)[C@@]1(S(=O)(=O)N[C@H]2CC[C@H]([Si](C)(C)C)C2)CCCN1: 0.058
COC(=O)[C@@]1(S(=O)(=O)N[C@@H]2CC[C@@H]([Si](C)(C)C)C2)CCCN1: 0.035
COC(=O)[C@@]1(S(=O)(=O)N[C@H]2CC[C@@H]([Si](C)(C)C)C2)CCCN1: 0.015
COC(=O)[C@@]1(S(=O)(=O)N[C@@H]2CC[C@H]([Si](C)(C)C)C2)CCCN1: 0.000